# Computed electron affinities of radicals (isolated molecules, 298.15 K, from a machine-learned potential, ±0.02 eV)

radical	anion	electron affinity (eV)
CCC1=CC=C(CC)[N]1	CCc1ccc(CC)[n-]1	1.967
C#CCCC(S)[CH]C=O	C#CCCC(S)[CH-]C=O	2.328
[CH2]C(=O)Nc1ccc(C(N)=O)c(C(F)(F)F)c1	[CH2-]C(=O)Nc1ccc(C(N)=O)c(C(F)(F)F)c1	2.399
C#CCCC([S])CC=O	C#CCCC([S-])CC=O	2.677
CC(=O)[N]c1ccc(C(N)=O)c(C(F)(F)F)c1	CC(=O)[N-]c1ccc(C(N)=O)c(C(F)(F)F)c1	3.268
[C]#CCCC(S)CC=O	[C-]#CCCC(S)CC=O	3.309
CC(=O)Nc1ccc(C([NH])=O)c(C(F)(F)F)c1	CC(=O)Nc1ccc(C([NH-])=O)c(C(F)(F)F)c1	3.356